**Dissociation curves (computed, isolated molecules, molecules kept rigid in the shapes that they have in contact, zero with the same shapes far apart, from a machine-learned potential, ±0.1 kcal/mol)**

C[C@@H](O)N(C)C and O=c1cc[nH]c(=O)[nH]1 (uracil), H···O

| distance (Å) | energy (kcal/mol) |
| --- | --- |
| 1.62 | -3.6 |
| 1.82 | -8.4 |
| 2.02 | -9.5 |
| 2.22 | -8.9 |
| 2.42 | -7.8 |
| 2.72 | -5.9 |
| 3.02 | -4.4 |
| 3.52 | -2.6 |
| 4.02 | -1.6 |
| 5.02 | -0.7 |
| 6.02 | -0.3 |
| 8.02 | -0.1 |

C=C(O)[C@@H]1CO1 and CC(C)=O (acetone), H···O

| distance (Å) | energy (kcal/mol) |
| --- | --- |
| 1.42 | -4.1 |
| 1.62 | -9.2 |
| 1.82 | -10.3 |
| 2.02 | -9.7 |
| 2.22 | -8.5 |
| 2.52 | -6.6 |
| 2.82 | -5.0 |
| 3.32 | -3.1 |
| 3.82 | -1.9 |
| 4.82 | -0.9 |
| 5.82 | -0.4 |
| 7.82 | -0.2 |

C=CC[N+](=O)[O-] and COC=O (methyl formate), C···O

| distance (Å) | energy (kcal/mol) |
| --- | --- |
| 2.83 | -2.6 |
| 3.03 | -5.1 |
| 3.23 | -5.6 |
| 3.43 | -5.3 |
| 3.63 | -4.7 |
| 3.93 | -3.7 |
| 4.23 | -2.9 |
| 4.73 | -1.9 |
| 5.23 | -1.3 |
| 6.23 | -0.6 |
| 7.23 | -0.4 |
| 9.23 | -0.2 |

FC(F)CCCl and CBr (bromomethane), C···Br

| distance (Å) | energy (kcal/mol) |
| --- | --- |
| 3.42 | -2.1 |
| 3.62 | -3.7 |
| 3.82 | -4.0 |
| 4.02 | -3.8 |
| 4.22 | -3.4 |
| 4.52 | -2.7 |
| 4.82 | -2.0 |
| 5.32 | -1.3 |
| 5.82 | -0.8 |
| 6.82 | -0.4 |
| 7.82 | -0.2 |
| 9.82 | -0.1 |

NCCCCBr and Nc1ccccc1 (aniline), N···H

| distance (Å) | energy (kcal/mol) |
| --- | --- |
| 1.74 | -4.0 |
| 1.94 | -6.8 |
| 2.14 | -7.4 |
| 2.34 | -7.1 |
| 2.54 | -6.3 |
| 2.84 | -4.9 |
| 3.14 | -3.8 |
| 3.64 | -2.3 |
| 4.14 | -1.5 |
| 5.14 | -0.6 |
| 6.14 | -0.3 |
| 8.14 | -0.1 |

C=C[C@@](C)(N)O and CSC (dimethyl sulfide), H···S

| distance (Å) | energy (kcal/mol) |
| --- | --- |
| 2.04 | -2.8 |
| 2.24 | -5.8 |
| 2.44 | -6.4 |
| 2.64 | -6.1 |
| 2.84 | -5.3 |
| 3.14 | -4.1 |
| 3.44 | -3.0 |
| 3.94 | -1.8 |
| 4.44 | -1.1 |
| 5.44 | -0.5 |
| 6.44 | -0.2 |
| 8.44 | -0.1 |